# Conformers (computed, isolated molecules, atoms numbered as in the SMILES, hydrogens last, ±0.4 kJ/mol)

## O/C(=C/c1cccs1)C1CC1

conformer,shape,ΔE (kJ/mol)
1,H12-O1-C2-C3 -5°; C2-C3-C4-C5 -41°; O1-C2-C9-C10 23°,0.0
2,H12-O1-C2-C3 -173°; C2-C3-C4-C5 -174°; O1-C2-C9-C10 -121°,4.8
3,H12-O1-C2-C3 -167°; C2-C3-C4-C5 31°; O1-C2-C9-C10 -64°,6.0
4,H12-O1-C2-C3 155°; C2-C3-C4-C5 -38°; O1-C2-C9-C10 15°,9.8
5,H12-O1-C2-C3 -156°; C2-C3-C4-C5 24°; O1-C2-C9-C10 0°,10.0

## O/C(=C\c1cccs1)C1CC1

conformer,shape,ΔE (kJ/mol)
1,H12-O1-C2-C3 -8°; C2-C3-C4-C5 -39°; O1-C2-C9-C10 89°,0.0
2,H12-O1-C2-C3 171°; C2-C3-C4-C5 2°; O1-C2-C9-C10 146°,2.0
3,H12-O1-C2-C3 -7°; C2-C3-C4-C5 154°; O1-C2-C9-C10 -156°,2.8
4,H12-O1-C2-C3 5°; C2-C3-C4-C5 42°; O1-C2-C9-C10 141°,3.6
5,H12-O1-C2-C3 179°; C2-C3-C4-C5 0°; O1-C2-C9-C10 35°,7.1